## Conformers of COc1cocc1CN (computed, gas phase, atoms numbered as in the SMILES, hydrogens last, machine-learned potential, ±0.1 kcal/mol)

{"conformer": "1", "shape": "C1-O2-C3-C4 -1°; C6-C7-C8-N9 -116°; C7-C8-N9-H17 56°", "relative_energy_kcal_per_mol": 0.00}
{"conformer": "2", "shape": "C1-O2-C3-C4 1°; C6-C7-C8-N9 -105°; C7-C8-N9-H17 -179°", "relative_energy_kcal_per_mol": 1.90}
{"conformer": "3", "shape": "C1-O2-C3-C4 0°; C6-C7-C8-N9 -66°; C7-C8-N9-H17 -59°", "relative_energy_kcal_per_mol": 2.07}
{"conformer": "4", "shape": "C1-O2-C3-C4 -102°; C6-C7-C8-N9 104°; C7-C8-N9-H17 -63°", "relative_energy_kcal_per_mol": 3.02}
{"conformer": "5", "shape": "C1-O2-C3-C4 -99°; C6-C7-C8-N9 -115°; C7-C8-N9-H17 59°", "relative_energy_kcal_per_mol": 3.14}